Conformers, calculated (isolated molecules, atoms numbered as in the SMILES, hydrogens last, ±0.004 eV)

C=C[C@H](C)OC(=O)CC=O:

conformer: shape | ΔE (eV)
1: C1-C2-C3-C4 -128°; C2-C3-O5-C6 -84°; C3-O5-C6-O7 -4°; O5-C6-C8-C9 179°; C6-C8-C9-O10 137° | 0.000
2: C1-C2-C3-C4 -117°; C2-C3-O5-C6 -155°; C3-O5-C6-O7 0°; O5-C6-C8-C9 174°; C6-C8-C9-O10 -138° | 0.005
3: C1-C2-C3-C4 -116°; C2-C3-O5-C6 -156°; C3-O5-C6-O7 0°; O5-C6-C8-C9 -174°; C6-C8-C9-O10 138° | 0.007
4: C1-C2-C3-C4 -117°; C2-C3-O5-C6 -158°; C3-O5-C6-O7 5°; O5-C6-C8-C9 82°; C6-C8-C9-O10 -1° | 0.008
5: C1-C2-C3-C4 119°; C2-C3-O5-C6 -155°; C3-O5-C6-O7 0°; O5-C6-C8-C9 -175°; C6-C8-C9-O10 138° | 0.011

C=C[C@H](C)OC(=O)Cc1ccc(C#N)cc1:

1: C1-C2-C3-C4 -130°; C2-C3-O5-C6 -82°; C3-O5-C6-O7 -6°; O5-C6-C8-C9 -86°; C6-C8-C9-C10 -78° | 0.000
2: C1-C2-C3-C4 -128°; C2-C3-O5-C6 -81°; C3-O5-C6-O7 -7°; O5-C6-C8-C9 -79°; C6-C8-C9-C10 107° | 0.001
3: C1-C2-C3-C4 -115°; C2-C3-O5-C6 -158°; C3-O5-C6-O7 4°; O5-C6-C8-C9 82°; C6-C8-C9-C10 79° | 0.010
4: C1-C2-C3-C4 124°; C2-C3-O5-C6 -153°; C3-O5-C6-O7 -1°; O5-C6-C8-C9 -81°; C6-C8-C9-C10 98° | 0.017
5: C1-C2-C3-C4 -117°; C2-C3-O5-C6 -155°; C3-O5-C6-O7 -2°; O5-C6-C8-C9 -87°; C6-C8-C9-C10 -85° | 0.018